# Computed reaction thermochemistry (gas phase, 298.15 K, ±2 kJ/mol)

reaction: type | reaction enthalpy (kJ/mol)
- CCCCS(C)(=O)=O + chlorine, ClCl -> CCCCS(=O)(=O)CCl + hydrogen chloride, Cl: chlorination of a saturated carbon | -98.2
- CCCCS(C)(=O)=O + methane, C -> butane, CCCC + dimethyl sulfone, CS(C)(=O)=O: exchange of groups with methane | 14.4
- CN=NCC(=O)OC + water, O -> CN=NCC(=O)O + methanol, CO: hydrolysis of the C(=O)-O bond | 21.2
- CN=NCC(=O)OC + chlorine, ClCl -> COC(=O)CN=NCCl + hydrogen chloride, Cl: chlorination of a saturated carbon | -107.1